Geometry (calculated, gas phase, Å, at the energy minimum):

30
C10H9N7O4
N -1.12 2.03 0.30
N 1.95 0.07 -0.02
C 1.10 -0.14 -1.01
C -0.52 0.93 0.31
O -0.46 -1.24 1.18
N -2.70 1.68 2.10
H -2.66 4.33 3.63
H -1.27 -0.87 -4.37
O -0.02 0.46 2.60
H -0.74 0.52 -3.37
N -2.50 3.57 2.99
C -0.25 -2.15 2.27
H 3.84 -0.32 0.68
O 0.91 -2.00 -4.13
H -0.93 -1.92 3.09
C -0.29 0.04 1.51
C 0.51 -1.22 -3.30
C 3.15 -0.49 -0.13
H 0.78 -2.08 2.62
N -3.15 2.42 3.08
C -1.78 2.44 1.46
H -0.46 -3.14 1.87
C 1.40 -0.90 -2.13
C 2.69 -1.43 -2.13
H -1.48 -0.87 -2.60
N 3.58 -1.24 -1.15
H 3.00 -2.03 -2.97
C -0.83 -0.56 -3.43
N -1.65 3.65 1.98
O -0.11 0.46 -0.91

Structure: COC(=O)/C(=N\c1nn[nH]n1)Oc1ncncc1C(C)=O

18
C7H7N3O
N -3.09 -2.87 0.24
H -0.81 -0.22 -2.17
C 0.51 -0.82 2.41
H 1.91 0.68 1.77
N -0.58 -0.61 -0.07
H -0.91 1.90 -1.32
H 0.91 -0.92 3.41
H 1.82 0.57 -1.35
C 1.06 0.07 1.50
C -2.17 -2.23 0.53
O -0.39 0.46 -2.72
H 0.38 2.30 -2.46
C 0.48 0.15 0.24
C -0.03 1.50 -1.84
C -1.02 -1.42 0.89
C 1.02 1.08 -0.82
H 1.45 1.95 -0.34
N -0.55 -1.58 2.11

Structure: N#Cc1nccc(CCO)n1

19
C5H9BrF3N
H -0.43 1.34 -0.24
C -0.25 0.62 -2.90
F 0.42 0.37 -4.03
H -1.44 -0.69 1.84
C -0.46 -0.25 2.05
C -0.30 0.27 -0.41
C 0.46 0.03 -1.71
H 0.58 -1.03 -1.90
F -0.39 1.94 -2.80
Br 2.11 0.48 1.10
H 1.45 0.48 -1.67
H 1.01 -0.57 3.42
H -0.47 -0.99 3.95
F -1.48 0.11 -3.05
H -0.62 0.82 2.27
N 0.14 -1.00 3.14
C 0.37 -0.37 0.79
H -1.30 -0.17 -0.49
H 0.61 -1.41 0.61

Structure: NC[C@H](Br)CCC(F)(F)F

25
C9H12FNO2
H -4.99 1.08 0.59
C -0.34 2.07 1.21
H -2.91 0.50 -1.37
H -3.22 -0.42 0.13
O 1.32 -1.28 -0.52
C -0.53 0.06 -0.08
N -4.63 1.01 -0.35
H 1.58 2.58 1.93
H 3.28 -0.72 -0.81
C 0.84 -0.16 0.08
H -1.09 -0.67 -0.65
C 2.71 -1.55 -0.39
H 2.73 -2.74 -2.17
C -1.14 1.17 0.48
H 2.42 -3.65 -0.69
H 4.05 -3.07 -1.05
H 2.97 -1.63 0.67
H 2.68 0.59 0.93
C -3.28 0.56 -0.35
C 1.01 1.86 1.37
O -2.45 1.47 0.39
C 1.62 0.74 0.80
F -0.93 3.14 1.75
C 2.99 -2.83 -1.12
H -4.70 1.91 -0.79

Structure: CCOc1ccc(F)c(OCN)c1

23
C9H10N2O2
O -0.87 1.23 4.06
N 0.18 1.30 1.67
C 1.13 1.21 -0.50
H 1.98 0.64 -3.24
H 1.83 1.63 -1.21
C -0.59 0.24 1.37
C -1.39 -1.63 -0.13
H -2.43 -1.35 -0.31
H -1.36 -2.29 0.73
C 0.33 0.12 -0.84
H 1.63 2.62 1.05
N -1.67 0.21 3.63
C 0.41 -0.42 -2.24
C -1.51 -0.22 2.41
H -0.30 1.50 3.31
H 1.70 -1.01 -3.81
C -0.55 -0.41 0.12
C 1.75 -0.38 -2.93
C 1.03 1.77 0.76
H 2.54 -0.71 -2.27
O -0.58 -0.84 -2.80
H -1.05 -2.18 -1.00
H -2.20 -1.02 2.17

Structure: CC(=O)c1ccnc(/C=N\O)c1C

39
C15H20N2OS
C -4.55 -0.50 2.14
C 2.52 -0.64 -1.77
H -1.11 -0.06 1.09
C 0.51 0.68 -0.09
H 3.51 -2.58 -1.64
H 1.08 0.59 -2.85
H 1.40 -1.39 -4.17
H 2.23 -2.35 -0.47
C 2.51 -2.16 -1.50
H -1.20 1.56 3.80
C 2.93 0.24 -0.59
O 0.06 2.81 1.68
C 1.48 -2.75 -2.48
N -3.25 -0.53 2.32
H 3.10 1.25 -0.95
H 0.71 -3.30 -1.94
H 1.93 -3.46 -3.17
H -0.89 -0.02 -1.57
H 1.75 -0.70 0.97
C -3.79 1.73 2.60
H -0.03 -1.29 -0.72
C 1.86 0.28 0.50
C 0.09 -0.30 -1.17
H -2.86 3.37 3.79
N -0.52 0.74 0.94
H -0.19 -1.69 -3.47
H -2.64 3.54 2.03
C -0.63 1.81 1.77
C 0.87 -1.55 -3.23
C -2.77 2.84 2.84
C -1.69 1.68 2.84
H 3.22 -0.45 -2.60
H 3.87 -0.11 -0.17
H -5.15 -1.37 1.93
C 1.11 -0.36 -2.30
S -5.33 1.06 2.28
C -2.86 0.75 2.59
H 2.14 0.99 1.28
H 0.60 1.68 -0.51

Structure: O=C(N[C@H]1CC[C@H]2CCC[C@H]2C1)[C@H]1Cc2scnc21